**Bond dissociation enthalpy by substituent, computed (gas phase, 298.15 K, ±2 kJ/mol)**

substituent: molecule, product, bond dissociation enthalpy (kJ/mol)
isopropyl: CC(=O)CNCC(C)C, CC(=O)[CH]NCC(C)C + [H], 311
hydroxymethyl: CC(=O)CNCCO, CC(=O)[CH]NCCO + [H], 323
methylthio: CSCNCC(C)=O, CSCN[CH]C(C)=O + [H], 324
hydroxy: CC(=O)CNCO, CC(=O)[CH]NCO + [H], 325
ethynyl: C#CCNCC(C)=O, C#CCN[CH]C(C)=O + [H], 325
methoxy: COCNCC(C)=O, COCN[CH]C(C)=O + [H], 326
acetoxy: CC(=O)CNCOC(C)=O, CC(=O)[CH]NCOC(C)=O + [H], 328
fluoro: CC(=O)CNCF, CC(=O)[CH]NCF + [H], 332

methylthio: COC(=O)c1ccc(SC)[nH]1, COC(=O)c1[c]cc(SC)[nH]1 + [H], 501
tert-butyl: COC(=O)c1ccc(C(C)(C)C)[nH]1, COC(=O)c1[c]cc(C(C)(C)C)[nH]1 + [H], 502
hydroxymethyl: COC(=O)c1ccc(CO)[nH]1, COC(=O)c1[c]cc(CO)[nH]1 + [H], 503
chloro: COC(=O)c1ccc(Cl)[nH]1, COC(=O)c1[c]cc(Cl)[nH]1 + [H], 503
methoxycarbonyl: COC(=O)c1ccc(C(=O)OC)[nH]1, COC(=O)c1[c]cc(C(=O)OC)[nH]1 + [H], 503
methylsulfonyl: COC(=O)c1ccc(S(C)(=O)=O)[nH]1, COC(=O)c1[c]cc(S(C)(=O)=O)[nH]1 + [H], 504
nitro: COC(=O)c1ccc([N+](=O)[O-])[nH]1, COC(=O)c1[c]cc([N+](=O)[O-])[nH]1 + [H], 505
cyano: COC(=O)c1ccc(C#N)[nH]1, COC(=O)c1[c]cc(C#N)[nH]1 + [H], 506

mercapto: CC(CS)OC(=O)CB(O)O, CC(CS)OC(=O)[CH]B(O)O + [H], 390
chloromethyl: CC(CCCl)OC(=O)CB(O)O, CC(CCCl)OC(=O)[CH]B(O)O + [H], 393
H: CC(C)OC(=O)CB(O)O, CC(C)OC(=O)[CH]B(O)O + [H], 393
ethynyl: C#CCC(C)OC(=O)CB(O)O, C#CCC(C)OC(=O)[CH]B(O)O + [H], 393
dimethylamino: CC(CN(C)C)OC(=O)CB(O)O, CC(CN(C)C)OC(=O)[CH]B(O)O + [H], 394
acetamido: CC(=O)NCC(C)OC(=O)CB(O)O, CC(=O)NCC(C)OC(=O)[CH]B(O)O + [H], 394
cyclobutyl: CC(CC1CCC1)OC(=O)CB(O)O, CC(CC1CCC1)OC(=O)[CH]B(O)O + [H], 394
phenoxy: CC(COc1ccccc1)OC(=O)CB(O)O, CC(COc1ccccc1)OC(=O)[CH]B(O)O + [H], 397